**Reaction enthalpies from bond strengths (computed, gas phase, 298.15 K, bond dissociation enthalpies in kJ/mol, machine-learned potential, ±2 kJ/mol)**

NCc1nocc1F + chloromethane (CCl) -> fluoromethane (CF) + NCc1nocc1Cl
Broken: F-C in NCc1nocc1F 527.9, C-Cl in chloromethane (CCl) 349.7
Formed: F-C in fluoromethane (CF) 461.5, C-Cl in NCc1nocc1Cl 422.9
ΔH = 877.6 - 884.4 = -6.8 kJ/mol